Reaction enthalpies from bond strengths (calculated, gas phase, 298.15 K, bond dissociation enthalpies in kJ/mol, ±2 kJ/mol):

FCCc1ccc(F)cc1 + Cl (hydrogen chloride) -> Fc1ccc(CCl)cc1 + CF (fluoromethane); broken C-C in FCCc1ccc(F)cc1 334.4, Cl-H in Cl (hydrogen chloride) 431.1; formed C-Cl in Fc1ccc(CCl)cc1 299.7, C-H in CF (fluoromethane) 422.7; ΔH 765.5 - 722.4 = 43.1 kJ/mol